**Effects of one substituent, calculated (gas phase, 298.15 K, ±2 kJ/mol)**

**Bond dissociation enthalpy**

| substituent | molecule | product | bond dissociation enthalpy (kJ/mol) |
| --- | --- | --- | --- |
| 4-pyridyl | CC(=O)C(O)c1ccncc1 | CC(=O)[CH]c1ccncc1 + [OH] | 344.1 |
| 2-hydroxyethyl | CC(=O)C(O)CCO | CC(=O)[CH]CCO + [OH] | 374.1 |
| tert-butyl | CC(=O)C(O)C(C)(C)C | CC(=O)[CH]C(C)(C)C + [OH] | 370.9 |
| trifluoromethyl | CC(=O)C(O)C(F)(F)F | CC(=O)[CH]C(F)(F)F + [OH] | 388.2 |
| carboxy | CC(=O)C(O)C(=O)O | CC(=O)[CH]C(=O)O + [OH] | 370.6 |
| cyclopropyl | CC(=O)C(O)C1CC1 | CC(=O)[CH]C1CC1 + [OH] | 361.4 |
| propargyl | C#CCC(O)C(C)=O | C#CC[CH]C(C)=O + [OH] | 376.2 |
| 2-thienyl | CC(=O)C(O)c1cccs1 | CC(=O)[CH]c1cccs1 + [OH] | 318.4 |

| substituent | molecule | product | bond dissociation enthalpy (kJ/mol) |
| --- | --- | --- | --- |
| H | CC(=O)OC[N+](=O)[O-] | C[C]=O + [O]C[N+](=O)[O-] | 415.3 |
| benzyl | O=C(CCc1ccccc1)OC[N+](=O)[O-] | O=[C]CCc1ccccc1 + [O]C[N+](=O)[O-] | 416.8 |
| ethynyl | C#CCC(=O)OC[N+](=O)[O-] | C#CC[C]=O + [O]C[N+](=O)[O-] | 412.5 |
| chloro | O=C(CCl)OC[N+](=O)[O-] | O=[C]CCl + [O]C[N+](=O)[O-] | 404.4 |
| acetyl | CC(=O)CC(=O)OC[N+](=O)[O-] | CC(=O)C[C]=O + [O]C[N+](=O)[O-] | 413.5 |
| mercapto | O=C(CS)OC[N+](=O)[O-] | O=[C]CS + [O]C[N+](=O)[O-] | 408.4 |
| carboxymethyl | O=C(O)CCC(=O)OC[N+](=O)[O-] | O=[C]CCC(=O)O + [O]C[N+](=O)[O-] | 421.0 |
| fluoro | O=C(CF)OC[N+](=O)[O-] | O=[C]CF + [O]C[N+](=O)[O-] | 408.7 |

**Deprotonation enthalpy**

| substituent | molecule | product | deprotonation enthalpy (kJ/mol) |
| --- | --- | --- | --- |
| benzyl | CS(=O)(=O)CC(O)Cc1ccccc1 | CS(=O)(=O)CC([O-])Cc1ccccc1 | 1476.2 |
| H | CS(=O)(=O)CCO | CS(=O)(=O)CC[O-] | 1496.4 |
| trifluoromethyl | CS(=O)(=O)CC(O)C(F)(F)F | CS(=O)(=O)CC([O-])C(F)(F)F | 1431.0 |
| cyano | CS(=O)(=O)CC(O)C#N | CS(=O)(=O)CC([O-])C#N | 1419.7 |
| vinyl | C=CC(O)CS(C)(=O)=O | C=CC([O-])CS(C)(=O)=O | 1475.8 |
| 4-fluorophenyl | CS(=O)(=O)CC(O)c1ccc(F)cc1 | CS(=O)(=O)CC([O-])c1ccc(F)cc1 | 1454.5 |
| trimethylsilyl | C[Si](C)(C)C(O)CS(C)(=O)=O | C[Si](C)(C)C([O-])CS(C)(=O)=O | 1481.2 |
| chloromethyl | CS(=O)(=O)CC(O)CCl | CS(=O)(=O)CC([O-])CCl | 1467.8 |